Calculated reaction enthalpies from bond strengths (gas phase, 298.15 K, bond dissociation enthalpies in kJ/mol, ±2 kJ/mol)

O=CCC(=O)C(O)CCO + chlorine, ClCl → O=CCC(=O)C(O)(Cl)CCO + hydrogen chloride, Cl; broken C-H in O=CCC(=O)C(O)CCO 336, Cl-Cl in chlorine, ClCl 242; formed C-Cl in O=CCC(=O)C(O)(Cl)CCO 282, H-Cl in hydrogen chloride, Cl 431; ΔH 578 - 713 = -135 kJ/mol